Conformers of CC(=O)C[C@H](O)/C=C/C=O, computed (isolated molecules, atoms numbered as in the SMILES, hydrogens last, ±0.1 kcal/mol):

conformer	shape	ΔE (kcal/mol)
1	C1-C2-C4-C5 -176°; C2-C4-C5-O6 -62°; C4-C5-O6-H17 65°; C4-C5-C7-C8 119°; C7-C8-C9-O10 179°; hydrogen bond O6-H···O3 2.10 Å	0.00
2	C1-C2-C4-C5 -173°; C2-C4-C5-O6 -62°; C4-C5-O6-H17 62°; C4-C5-C7-C8 -101°; C7-C8-C9-O10 -178°; hydrogen bond O6-H···O3 2.07 Å	0.79
3	C1-C2-C4-C5 -175°; C2-C4-C5-O6 -60°; C4-C5-O6-H17 64°; C4-C5-C7-C8 -16°; C7-C8-C9-O10 180°; hydrogen bond O6-H···O3 2.06 Å	0.97
4	C1-C2-C4-C5 -174°; C2-C4-C5-O6 -62°; C4-C5-O6-H17 63°; C4-C5-C7-C8 121°; C7-C8-C9-O10 2°; hydrogen bond O6-H···O3 2.08 Å	1.25
5	C1-C2-C4-C5 169°; C2-C4-C5-O6 61°; C4-C5-O6-H17 -58°; C4-C5-C7-C8 -105°; C7-C8-C9-O10 -178°; hydrogen bond O6-H···O3 2.06 Å	1.45